A relaxed molecule: computed positions (Å); atoms in the order of the SMILES, hydrogens last

Nc1ccc(BCCc2ccccc2)cc1

Positions:
N1 -0.786 -1.190 4.291
C2 -0.330 -1.278 2.987
C3 0.364 -0.207 2.407
C4 0.862 -0.319 1.123
C5 0.691 -1.485 0.355
B6 1.174 -1.605 -1.094
C7 1.976 -0.498 -1.873
C8 1.035 0.295 -2.816
C9 0.042 1.113 -2.037
C10 0.399 2.368 -1.541
C11 -0.479 3.099 -0.750
C12 -1.732 2.582 -0.439
C13 -2.102 1.335 -0.930
C14 -1.219 0.609 -1.723
C15 -0.011 -2.541 0.962
C16 -0.509 -2.453 2.249
H17 -0.931 -0.259 4.640
H18 -1.531 -1.820 4.535
H19 0.502 0.705 2.973
H20 1.379 0.530 0.693
H21 0.869 -2.599 -1.695
H22 2.478 0.214 -1.215
H23 2.746 -0.972 -2.489
H24 0.506 -0.396 -3.475
H25 1.631 0.953 -3.450
H26 1.375 2.773 -1.780
H27 -0.186 4.071 -0.377
H28 -2.417 3.149 0.178
H29 -3.074 0.927 -0.696
H30 -1.511 -0.364 -2.098
H31 -0.169 -3.452 0.397
H32 -1.040 -3.285 2.694

Bonds of each atom but hydrogen, with their lengths:
N1: C2 1.384, H17 1.005, H18 1.006
C2: N1 1.384, C3 1.402, C16 1.399
C3: C2 1.402, C4 1.382, H19 1.082
C4: C3 1.382, C5 1.407, H20 1.083
C5: C4 1.407, B6 1.532, C15 1.406
B6: C5 1.532, C7 1.573, H21 1.201
C7: B6 1.573, C8 1.550, H22 1.092, H23 1.094
C8: C7 1.550, C9 1.504, H24 1.092, H25 1.091
C9: C8 1.504, C10 1.396, C14 1.394
C10: C9 1.396, C11 1.390, H26 1.083
C11: C10 1.390, C12 1.391, H27 1.082
C12: C11 1.391, C13 1.390, H28 1.082
C13: C12 1.390, C14 1.391, H29 1.080
C14: C9 1.394, C13 1.391, H30 1.083
C15: C5 1.406, C16 1.383, H31 1.084
C16: C2 1.399, C15 1.383, H32 1.083